Calculated bond dissociation enthalpy by substituent (isolated molecules, 298.15 K, ±2 kJ/mol)

substituent,molecule,product,bond dissociation enthalpy (kJ/mol)
propynyl,CC#CBCC1CCC1,[BH]C#CC + [CH2]C1CCC1,408
2-hydroxyethyl,OCCBCC1CCC1,[BH]CCO + [CH2]C1CCC1,421
cyclobutyl,B(CC1CCC1)C1CCC1,[BH]C1CCC1 + [CH2]C1CCC1,424
isopropyl,CC(C)BCC1CCC1,[BH]C(C)C + [CH2]C1CCC1,424
4-chlorophenyl,Clc1ccc(BCC2CCC2)cc1,[BH]c1ccc(Cl)cc1 + [CH2]C1CCC1,425
H,BCC1CCC1,[BH2] + [CH2]C1CCC1,426
4-cyanophenyl,N#Cc1ccc(BCC2CCC2)cc1,[BH]c1ccc(C#N)cc1 + [CH2]C1CCC1,427
fluoromethyl,FCBCC1CCC1,[BH]CF + [CH2]C1CCC1,430

substituent,molecule,product,bond dissociation enthalpy (kJ/mol)
carbamoyl,N#CCNC(=O)NCC(N)=O,N#CCN[C]=O + [NH]CC(N)=O,398
cyano,N#CCNC(=O)NCC#N,N#CC[NH] + N#CCN[C]=O,400
isopropyl,CC(C)CNC(=O)NCC#N,CC(C)C[NH] + N#CCN[C]=O,401
bromo,N#CCNC(=O)NCBr,N#CCN[C]=O + [NH]CBr,402
ethyl,CCCNC(=O)NCC#N,CCC[NH] + N#CCN[C]=O,402
hydroxymethyl,N#CCNC(=O)NCCO,N#CCN[C]=O + [NH]CCO,403
vinyl,C=CCNC(=O)NCC#N,C=CC[NH] + N#CCN[C]=O,404
trifluoromethyl,N#CCNC(=O)NCC(F)(F)F,N#CCN[C]=O + [NH]CC(F)(F)F,404
acetyl,CC(=O)CNC(=O)NCC#N,CC(=O)C[NH] + N#CCN[C]=O,408
hydroxy,N#CCNC(=O)NCO,N#CCN[C]=O + [NH]CO,409
aminomethyl,N#CCNC(=O)NCCN,N#CCN[C]=O + [NH]CCN,410
acetamido,CC(=O)NCNC(=O)NCC#N,CC(=O)NC[NH] + N#CCN[C]=O,416